**Electron affinities of radicals, calculated (gas phase, 298.15 K, ±0.5 kcal/mol)**

radical: anion | electron affinity (kcal/mol)
COC1C[C](Cl)C(=O)O1: COC1C[C-](Cl)C(=O)O1 | 46.5
C#CC[C]1C(=O)OCC1N(C)C: C#CC[C-]1C(=O)OCC1N(C)C | 49.2
CSCCC(C)[S]: CSCCC(C)[S-] | 49.8
[C]#CCC1C(=O)OCC1N(C)C: [C-]#CCC1C(=O)OCC1N(C)C | 77.5